## Computed proton affinities (gas phase, 298.15 K, from a machine-learned potential, ±1.9 kJ/mol)

### COc1cocc1N

| ion formed | atom | proton affinity (kJ/mol) |
| --- | --- | --- |
| COc1cocc1[NH3+] | N | 883.5 |
| C[OH+]c1cocc1N | O | 794.7 |

### CC(CS)N[N+](=O)[O-]

| ion formed | atom | proton affinity (kJ/mol) |
| --- | --- | --- |
| CC(CS)[NH2+][N+](=O)[O-] | N | 800.7 |

### CCOC1CC1SC

| ion formed | atom | proton affinity (kJ/mol) |
| --- | --- | --- |
| CCOC1CC1[SH+]C | S | 861.4 |
| CC[OH+]C1CC1SC | O | 845.6 |

### C=CCN=CCO

| ion formed | atom | proton affinity (kJ/mol) |
| --- | --- | --- |
| C=CC[NH+]=CCO | N | 942.2 |

### O=C(C=CCS)CBr

| ion formed | atom | proton affinity (kJ/mol) |
| --- | --- | --- |
| [OH+]=C(C=CCS)CBr | O | 845.5 |

### O=S(=O)(O)OCC(F)F

| ion formed | atom | proton affinity (kJ/mol) |
| --- | --- | --- |
| O=S(O)(=[OH+])OCC(F)F | O | 742.5 |
| O=S(=O)([OH2+])OCC(F)F | O | 682.7 |
| O=S(=O)(O)[OH+]CC(F)F | O | 677.1 |

### O=C(O)CN1CCCO1

| ion formed | atom | proton affinity (kJ/mol) |
| --- | --- | --- |
| O=C(O)C[NH+]1CCCO1 | N | 922.2 |
| O=C(O)CN1CCC[OH+]1 | O | 857.2 |

### N#CC=CC=C=O

| ion formed | atom | proton affinity (kJ/mol) |
| --- | --- | --- |
| [NH+]#CC=CC=C=O | N | 826.8 |
| N#CC=CC=C=[OH+] | O | 650.0 |

### O=P(O)(O)CC1CCC1

| ion formed | atom | proton affinity (kJ/mol) |
| --- | --- | --- |
| OP(O)(=[OH+])CC1CCC1 | O | 877.3 |
| O=P(O)([OH2+])CC1CCC1 | O | 733.5 |

### OCCNCCl

| ion formed | atom | proton affinity (kJ/mol) |
| --- | --- | --- |
| OCC[NH2+]CCl | N | 896.4 |

### CCC=CC=NCl

| ion formed | atom | proton affinity (kJ/mol) |
| --- | --- | --- |
| CCC=CC=[NH+]Cl | N | 880.3 |